Computed heats of reaction (gas phase, 298.15 K, ±0.6 to 1.2 kcal/mol)

reaction	type	heat of reaction (kcal/mol)
N (ammonia) + NNCc1[nH]c(C(=O)O)cc1CCCc1onnc1C(Cl)CCBr → NNCc1[nH]c(C(N)=O)cc1CCCc1onnc1C(Cl)CCBr + O (water)	reverse of the hydrolysis of the C(=O)-N bond	-1.9
NNC(Cl)c1cnno1 + Cl (hydrogen chloride) → NNCc1cnno1 + ClCl (chlorine)	reverse of the chlorination of a saturated carbon	31.1
CNN + Cc1nnc[nH]1 → NNCc1nnc[nH]1 + C (methane)	reverse of the exchange of groups with methane	-5.2
NNC(Cl)n1ncnc1F + Cl (hydrogen chloride) → NNCn1ncnc1F + ClCl (chlorine)	reverse of the chlorination of a saturated carbon	27.1
NNc1c2c(nc3cnc(C#Cn4nnnc4Cl)cc13)NCC2 + Cl (hydrogen chloride) → NNc1c2c(nc3cnc(C#Cn4cnnn4)cc13)NCC2 + ClCl (chlorine)	reverse of the chlorination of the aromatic ring	23.4
NNc1c[nH]c(Cl)c1 + Br (hydrogen bromide) → NNc1c[nH]c(Br)c1 + Cl (hydrogen chloride)	reverse of the exchange of bromine for chlorine	-1.1